**Conformers (calculated, gas phase, atoms numbered as in the SMILES, hydrogens last, machine-learned potential, ±0.4 kJ/mol)**

**C=C/C=N\C#N**

{"conformer": "1", "shape": "C1-C2-C3-N4 -180°", "delta_e_kj_per_mol": 0.00}
{"conformer": "2", "shape": "C1-C2-C3-N4 0°", "delta_e_kj_per_mol": 12.84}

10
C=C/C=N\C#N conformer 1, 0.00 kJ/mol
C -0.1281 -0.6947 1.6959
C 0.2205 -0.1833 0.5096
C -0.7882 0.1236 -0.4876
N -0.5901 0.6126 -1.6629
C 0.6762 0.8797 -2.0321
N 1.7338 1.1416 -2.4360
H 0.6100 -0.9289 2.4477
H -1.1652 -0.8892 1.9352
H 1.2547 0.0147 0.2591
H -1.8235 -0.0760 -0.2289

10
C=C/C=N\C#N conformer 2, 12.84 kJ/mol
C 0.9716 -0.6226 0.7781
C -0.1264 0.1044 1.0297
C -1.0402 0.6859 0.0499
N -1.0276 0.6505 -1.2374
C -0.0708 0.0058 -1.9137
N 0.6993 -0.5162 -2.6126
H 1.5626 -0.9931 1.6029
H 1.3035 -0.8624 -0.2198
H -0.3986 0.3048 2.0578
H -1.8734 1.2428 0.4650

**C=C/C=N/C(=C)C**

{"conformer": "1", "shape": "C1-C2-C3-N4 179°; C3-N4-C5-C6 53°", "delta_e_kj_per_mol": 0.00}
{"conformer": "2", "shape": "C1-C2-C3-N4 3°; C3-N4-C5-C6 54°", "delta_e_kj_per_mol": 11.15}

16
C=C/C=N/C(=C)C conformer 1, 0.00 kJ/mol
C 1.4506 2.7497 1.2149
C 0.5014 2.1960 0.4534
C 0.3568 0.7530 0.3355
N -0.5621 0.2354 -0.3846
C -0.6797 -1.1689 -0.4004
C -0.7933 -1.8856 0.7238
C -0.7617 -1.7485 -1.7769
H 1.5521 3.8206 1.3042
H 2.1475 2.1337 1.7681
H -0.2029 2.7979 -0.1051
H 1.0678 0.1288 0.8866
H -0.9453 -2.9535 0.6811
H -0.7857 -1.4080 1.6928
H -1.5903 -1.2946 -2.3191
H -0.9041 -2.8253 -1.7388
H 0.1489 -1.5306 -2.3356

16
C=C/C=N/C(=C)C conformer 2, 11.15 kJ/mol
C -0.5426 -1.7692 2.4039
C -0.9521 -1.8956 1.1385
C -0.6336 -0.9244 0.0849
N 0.1164 0.0867 0.2939
C 0.3066 0.9998 -0.7605
C -0.7202 1.5671 -1.4045
C 1.7422 1.3330 -1.0170
H -0.7954 -2.5082 3.1490
H 0.0559 -0.9198 2.7005
H -1.5541 -2.7442 0.8410
H -1.0647 -1.0993 -0.9045
H -0.5458 2.3093 -2.1687
H -1.7414 1.3356 -1.1388
H 2.2936 0.4376 -1.3053
H 1.8347 2.0749 -1.8059
H 2.2004 1.7167 -0.1063